Computed positions (Å), a relaxed molecule. Atoms in the order of the SMILES, hydrogens last

atom,x (Å),y (Å),z (Å)
N1,-1.362,-3.917,3.128
C2,-0.992,-2.708,2.567
C3,-0.897,-2.574,1.173
C4,-0.472,-1.389,0.608
C5,-0.127,-0.298,1.415
C6,0.322,0.969,0.862
N7,0.420,1.143,-0.401
O8,0.877,2.472,-0.634
C9,1.025,2.778,-1.937
O10,1.410,3.894,-2.195
C11,0.700,1.719,-2.954
C12,0.879,2.070,-4.429
O13,0.633,1.242,-5.263
O14,1.302,3.291,-4.744
C15,-0.220,-0.435,2.801
C16,-0.645,-1.622,3.374
H17,-1.714,-3.875,4.068
H18,-1.894,-4.531,2.536
H19,-1.158,-3.412,0.540
H20,-0.404,-1.297,-0.467
H21,0.573,1.778,1.544
H22,-0.331,1.397,-2.815
H23,1.297,0.832,-2.750
H24,1.440,3.795,-3.917
H25,0.046,0.399,3.438
H26,-0.708,-1.714,4.450

Bonds of each atom but hydrogen, with their lengths:
N1: C2 1.383, H17 1.005, H18 1.005
C2: N1 1.383, C3 1.404, C16 1.397
C3: C2 1.404, C4 1.380, H19 1.082
C4: C3 1.380, C5 1.400, H20 1.081
C5: C4 1.400, C6 1.454, C15 1.396
C6: C5 1.454, N7 1.279, H21 1.087
N7: C6 1.279, O8 1.425
O8: N7 1.425, C9 1.347
C9: O8 1.347, O10 1.208, C11 1.504
O10: C9 1.208
C11: C9 1.504, C12 1.527, H22 1.089, H23 1.088
C12: C11 1.527, O13 1.201, O14 1.330
O13: C12 1.201
O14: C12 1.330, H24 0.978
C15: C5 1.396, C16 1.385, H25 1.083
C16: C2 1.397, C15 1.385, H26 1.082

Double bonds: C6=N7, C9=O10, C12=O13
Aromatic bonds: C2:C3, C2:C16, C3:C4, C4:C5, C5:C15, C15:C16

C6=N7 E: C5 and O8 on opposite sides

SMILES: Nc1ccc(/C=N/OC(=O)CC(=O)O)cc1